Conformers of FC(F)(F)OC[C@H](Cl)C1CC1 (computed, isolated molecules, atoms numbered as in the SMILES, hydrogens last, machine-learned potential, ±0.004 eV)

conformer: shape, ΔE (eV)
- 1: F1-C2-O5-C6 -178°; C2-O5-C6-C7 -173°; O5-C6-C7-Cl8 -173°; C6-C7-C9-C10 -159°, 0.000
- 2: F1-C2-O5-C6 62°; C2-O5-C6-C7 95°; O5-C6-C7-Cl8 178°; C6-C7-C9-C10 -94°, 0.006
- 3: F1-C2-O5-C6 59°; C2-O5-C6-C7 175°; O5-C6-C7-Cl8 -66°; C6-C7-C9-C10 -157°, 0.012
- 4: F1-C2-O5-C6 61°; C2-O5-C6-C7 -176°; O5-C6-C7-Cl8 -174°; C6-C7-C9-C10 154°, 0.016
- 5: F1-C2-O5-C6 179°; C2-O5-C6-C7 173°; O5-C6-C7-Cl8 -67°; C6-C7-C9-C10 154°, 0.044